Reaction enthalpies from bond strengths (calculated, isolated molecules, 298.15 K, bond dissociation enthalpies in kcal/mol, ±0.5 kcal/mol)

CN(C=O)CCCl + bromine (BrBr) → ClCBr + CN(C=O)CBr; broken C-C in CN(C=O)CCCl 81.8, Br-Br in bromine (BrBr) 46.0; formed C-Br in ClCBr 64.6, C-Br in CN(C=O)CBr 64.6; ΔH 127.8 - 129.2 = -1.4 kcal/mol